## Computed reaction enthalpies from bond strengths (gas phase, 298.15 K, bond dissociation enthalpies in kcal/mol, machine-learned potential, ±0.5 kcal/mol)

CC(CC=O)[N+](=O)[O-] + ammonia (N) → CC(CN)[N+](=O)[O-] + formaldehyde (C=O); broken C-C in CC(CC=O)[N+](=O)[O-] 84.1, N-H in ammonia (N) 107.2; formed C-N in CC(CN)[N+](=O)[O-] 87.8, C-H in formaldehyde (C=O) 88.1; ΔH 191.3 - 175.9 = 15.4 kcal/mol

CC(CN)CC=O + water (O) → hydroxylamine (NO) + CC(C)CC=O; broken N-C in CC(CN)CC=O 86.7, O-H in water (O) 118.6; formed N-O in hydroxylamine (NO) 63.6, C-H in CC(C)CC=O 101.8; ΔH 205.3 - 165.4 = 39.9 kcal/mol

CC(C[SiH3])CC=O + chlorine (ClCl) → hydrogen chloride (Cl) + CC(C[SiH3])C(Cl)C=O; broken H-C in CC(C[SiH3])CC=O 90.7, Cl-Cl in chlorine (ClCl) 57.8; formed H-Cl in hydrogen chloride (Cl) 103.0, C-Cl in CC(C[SiH3])C(Cl)C=O 73.7; ΔH 148.5 - 176.7 = -28.2 kcal/mol

CC(Cl)CC=O + hydrogen peroxide (OO) → CC(Cl)CC(=O)O + water (O); broken C-H in CC(Cl)CC=O 89.5, O-O in hydrogen peroxide (OO) 50.1; formed C-O in CC(Cl)CC(=O)O 109.6, H-O in water (O) 118.6; ΔH 139.6 - 228.2 = -88.6 kcal/mol

CC(N)CC=O + hydrogen bromide (Br) → NC(CBr)CC=O + hydrogen ([H][H]); broken C-H in CC(N)CC=O 102.3, Br-H in hydrogen bromide (Br) 87.2; formed C-Br in NC(CBr)CC=O 71.7, H-H in hydrogen ([H][H]) 104.1; ΔH 189.5 - 175.8 = 13.7 kcal/mol